# Calculated conformers (gas phase, atoms numbered as in the SMILES, hydrogens last, machine-learned potential, ±0.1 kcal/mol)

## C[C@@H]1C(=O)N[C@H]1c1ccc(C(F)(F)F)cc1

conformer	shape	energy above the lowest (kcal/mol)
1	N5-C6-C7-C8 -156°; C9-C10-C11-F12 152°	0.00
2	N5-C6-C7-C8 29°; C9-C10-C11-F12 -132°	0.01

## COc1nnc(NN)s1

conformer	shape	energy above the lowest (kcal/mol)
1	C1-O2-C3-N4 1°; N5-C6-N7-N8 -12°; C6-N7-N8-H14 86°	0.00
2	C1-O2-C3-N4 1°; N5-C6-N7-N8 -145°; C6-N7-N8-H14 32°	1.51
3	C1-O2-C3-N4 -177°; N5-C6-N7-N8 12°; C6-N7-N8-H14 27°	4.37
4	C1-O2-C3-N4 175°; N5-C6-N7-N8 149°; C6-N7-N8-H14 150°	5.05

## CC(=O)C/C=C/[C@@H](O)[S@@](C)=O

conformer	shape	energy above the lowest (kcal/mol)
1	C1-C2-C4-C5 -176°; C2-C4-C5-C6 -114°; C5-C6-C7-O8 140°; C6-C7-O8-H20 162°; C6-C7-S9-C10 82°; hydrogen bond O8-H···O11 2.14 Å	0.00
2	C1-C2-C4-C5 -54°; C2-C4-C5-C6 112°; C5-C6-C7-O8 -7°; C6-C7-O8-H20 81°; C6-C7-S9-C10 167°; hydrogen bond O8-H···O11 1.98 Å	0.71
3	C1-C2-C4-C5 167°; C2-C4-C5-C6 -129°; C5-C6-C7-O8 127°; C6-C7-O8-H20 85°; C6-C7-S9-C10 165°; hydrogen bond O8-H···O11 1.95 Å	1.27
4	C1-C2-C4-C5 -164°; C2-C4-C5-C6 133°; C5-C6-C7-O8 130°; C6-C7-O8-H20 84°; C6-C7-S9-C10 166°; hydrogen bond O8-H···O11 1.97 Å	1.50

## CC(=O)C/C=C\[C@@H](O)[S@@](C)=O

conformer	shape	energy above the lowest (kcal/mol)
1	C1-C2-C4-C5 78°; C2-C4-C5-C6 72°; C5-C6-C7-O8 142°; C6-C7-O8-H20 89°; C6-C7-S9-C10 161°; hydrogen bond O8-H···O11 1.89 Å	0.00
2	C1-C2-C4-C5 76°; C2-C4-C5-C6 70°; C5-C6-C7-O8 142°; C6-C7-O8-H20 89°; C6-C7-S9-C10 161°; hydrogen bond O8-H···O11 1.89 Å	0.01
3	C1-C2-C4-C5 165°; C2-C4-C5-C6 108°; C5-C6-C7-O8 131°; C6-C7-O8-H20 160°; C6-C7-S9-C10 85°; hydrogen bond O8-H···O11 2.09 Å	1.66